# Isomers (calculated, gas phase, 298.15 K, ±0.3 kcal/mol)

## C10H8ClNO3

isomer                                  ΔH relative to the lowest isomer listed (kcal/mol)
O=C1NC(=O)[C@@H](c2ccc(Cl)cc2)[C@@H]1O  0.0
O=C1NC(=O)[C@@H](c2ccc(Cl)cc2)[C@H]1O   2.0

## C14H18N3OPS2

isomer                                   ΔH relative to the lowest isomer listed (kcal/mol)
CP(C)c1nc2c(S)cccc2n1/C=N/[C@@H]1CCOCS1  0.0
CP(C)c1nc2c(S)cccc2n1/C=N\[C@@H]1CCOCS1  6.4

## C19H32O2S

isomer                                                                   ΔH relative to the lowest isomer listed (kcal/mol)
COC(=O)[C@@H]1[C@@H](S)[C@@H]2C[C@@H]3CCCC[C@H]3[C@H]2C[C@@H]1C(C)(C)C   8.6
COC(=O)[C@@H]1[C@@H](S)[C@@H]2C[C@H]3CCCC[C@H]3[C@@H]2C[C@@H]1C(C)(C)C   4.8
COC(=O)[C@@H]1[C@@H](S)[C@@H]2C[C@@H]3CCCC[C@@H]3[C@@H]2C[C@H]1C(C)(C)C  2.9
COC(=O)[C@@H]1[C@@H](S)[C@@H]2C[C@@H]3CCCC[C@H]3[C@@H]2C[C@H]1C(C)(C)C   0.0